# Geometry of CN(c1ccc2cccnc2c1)[C@H]1C[C@H](CN)[C@@H](CN)C[C@@H]1O, C18H26N4O, calculated (isolated molecules, Å, at the energy minimum)

Rotational constants (GHz): 0.523, 0.126, 0.119

49
CN(c1ccc2cccnc2c1)[C@H]1C[C@H](CN)[C@@H](CN)C[C@@H]1O C18H26N4O
C -1.160 -1.986 -1.050
N 0.015 -1.429 -0.404
C 1.068 -1.065 -1.260
C 2.330 -0.731 -0.683
C 3.399 -0.405 -1.467
C 3.291 -0.399 -2.881
C 4.357 -0.069 -3.740
C 4.154 -0.097 -5.095
C 2.879 -0.461 -5.577
N 1.857 -0.782 -4.813
C 2.051 -0.755 -3.463
C 0.951 -1.083 -2.634
C -0.275 -0.498 0.701
C -1.286 0.587 0.338
C -1.513 1.573 1.493
C -0.306 2.515 1.635
N -0.495 3.690 2.475
C -1.842 0.864 2.820
C -3.323 0.515 2.978
N -3.843 -0.417 1.972
C -0.895 -0.310 3.097
C -0.724 -1.268 1.933
O 0.266 -2.217 2.299
H -1.667 -1.281 -1.717
H -0.868 -2.858 -1.633
H -1.868 -2.302 -0.287
H 2.448 -0.776 0.390
H 4.352 -0.166 -1.013
H 5.318 0.203 -3.321
H 4.941 0.151 -5.791
H 2.700 -0.489 -6.646
H 0.028 -1.335 -3.131
H 0.671 -0.024 0.962
H -2.225 0.111 0.061
H -0.929 1.131 -0.541
H -2.367 2.211 1.229
H 0.555 1.970 2.025
H -0.025 2.864 0.639
H -0.663 3.430 3.437
H -1.301 4.219 2.168
H -1.670 1.594 3.619
H -3.887 1.456 3.004
H -3.452 0.041 3.953
H -4.035 0.074 1.109
H -4.731 -0.787 2.283
H 0.100 0.070 3.344
H -1.239 -0.867 3.971
H -1.676 -1.765 1.734
H 0.532 -2.644 1.477